Enthalpies of isomers, computed (isolated molecules, 298.15 K)

C8H9ClS (±0.8 kJ/mol):

isomer	ΔH relative to the lowest isomer listed (kJ/mol)
ClC/C=C/Cc1cccs1	0.0
ClC/C=C\Cc1cccs1	6.3

C7H12FN (±1.7 kJ/mol):

isomer	ΔH relative to the lowest isomer listed (kJ/mol)
CC(C)(C)/N=C/C=C/F	0.0
CC(C)/N=C/C=C/CF	2.2
CN(C)/C=C/C=C/CF	44.7